Conformers, calculated (isolated molecules, atoms numbered as in the SMILES, hydrogens last, from a machine-learned potential, ±0.1 kcal/mol)

C[S@](=O)C(=O)/C=C\[C@@H](O)CCO

conformer: shape | energy above the lowest (kcal/mol)
1: C1-S2-C4-O5 -66°; S2-C4-C6-C7 -172°; C6-C7-C8-O9 159°; C7-C8-O9-H19 169°; C7-C8-C10-C11 166°; hydrogen bond O9-H···O12 1.97 Å | 0.00
2: C1-S2-C4-O5 -43°; S2-C4-C6-C7 -80°; C6-C7-C8-O9 5°; C7-C8-O9-H19 74°; C7-C8-C10-C11 173°; hydrogen bond O9-H···O3 1.74 Å | 0.87
3: C1-S2-C4-O5 -63°; S2-C4-C6-C7 175°; C6-C7-C8-O9 -36°; C7-C8-O9-H19 57°; C7-C8-C10-C11 171°; hydrogen bond O9-H···O5 1.79 Å; hydrogen bond O12-H···O9 2.03 Å | 1.40
4: C1-S2-C4-O5 -63°; S2-C4-C6-C7 -171°; C6-C7-C8-O9 152°; C7-C8-O9-H19 -71°; C7-C8-C10-C11 -178°; hydrogen bond O12-H···O9 2.02 Å | 1.52

C[S@](=O)C(=O)/C=C\[C@H](O)CO

1: C1-S2-C4-O5 -42°; S2-C4-C6-C7 -80°; C6-C7-C8-O9 10°; C7-C8-O9-H18 71°; C7-C8-C10-O11 -177°; hydrogen bond O9-H···O3 1.73 Å | 0.00
2: C1-S2-C4-O5 -49°; S2-C4-C6-C7 43°; C6-C7-C8-O9 -111°; C7-C8-O9-H18 69°; C7-C8-C10-O11 63°; hydrogen bond O9-H···O3 1.86 Å | 1.11
3: C1-S2-C4-O5 -50°; S2-C4-C6-C7 43°; C6-C7-C8-O9 -112°; C7-C8-O9-H18 72°; C7-C8-C10-O11 179°; hydrogen bond O9-H···O3 1.88 Å; hydrogen bond O11-H···O9 2.25 Å | 1.16
4: C1-S2-C4-O5 -64°; S2-C4-C6-C7 -169°; C6-C7-C8-O9 -69°; C7-C8-O9-H18 71°; C7-C8-C10-O11 61°; hydrogen bond O9-H···O5 1.99 Å | 2.14
5: C1-S2-C4-O5 -61°; S2-C4-C6-C7 167°; C6-C7-C8-O9 -158°; C7-C8-O9-H18 -163°; C7-C8-C10-O11 174°; hydrogen bond O9-H···O11 2.25 Å | 2.50